Reaction thermochemistry (computed, gas phase, 298.15 K, ±4 kJ/mol)

reaction	type	reaction enthalpy (kJ/mol)	ΔG (kJ/mol)	log10 K
C=CC1Nc2nc[nH]c2CC1OC(F)(F)F + bromine (BrBr) = FC(F)(F)OC1Cc2[nH]cnc2NC1C(Br)CBr	addition of bromine to the C=C bond	-117.8	-65.2	11.4
C=CC1Nc2nc[nH]c2CC1OC(F)(F)F + nitric acid (O[N+](=O)[O-]) = C=CC1Nc2nc([N+](=O)[O-])[nH]c2CC1OC(F)(F)F + water (O)	nitration of the aromatic ring with nitric acid	-114.6	-107.4	18.8
C=CC1Nc2nc[nH]c2CC1OC(F)(F)F + chlorine (ClCl) = C=CC1Nc2nc(Cl)[nH]c2CC1OC(F)(F)F + hydrogen chloride (Cl)	chlorination of the aromatic ring	-114.1	-111.7	19.6
C=CC1Nc2nc[nH]c2CC1OC(F)(F)F + chlorine (ClCl) = C=CC1(Cl)Nc2nc[nH]c2CC1OC(F)(F)F + hydrogen chloride (Cl)	chlorination of a saturated carbon	-140.5	-135.4	23.7
CN(C)CN=CS(C)(=O)=O + chlorine (ClCl) = CN(CCl)CN=CS(C)(=O)=O + hydrogen chloride (Cl)	chlorination of a saturated carbon	-134.6	-132.3	23.2
CN(C)CN=CS(C)(=O)=O + hydrogen ([H][H]) = CN(C)CNCS(C)(=O)=O	hydrogenation of the C=N bond	-119.1	-79.7	14.0
CN(C)CN=CS(C)(=O)=O + chlorine (ClCl) = CN(C)C(Cl)N=CS(C)(=O)=O + hydrogen chloride (Cl)	chlorination of a saturated carbon	-143.0	-140.7	24.6